Calculated geometry (gas phase, Å, at the energy minimum):

CS[C@H](C=O)/C=C\C(C)C, C8H14OS:

24
CS[C@H](C=O)/C=C\C(C)C C8H14OS
C 0.5043 -2.9028 0.7390
S -0.8658 -1.8139 1.1618
C -1.1755 -1.0537 -0.4787
C -1.7968 -2.1817 -1.2647
O -1.2139 -2.8193 -2.1086
C 0.0342 -0.4592 -1.1248
C 0.5912 0.7034 -0.7758
C 0.1541 1.6144 0.3304
C -0.1312 3.0119 -0.2150
C 1.2329 1.6675 1.4115
H 1.3670 -2.3219 0.4235
H 0.2215 -3.6063 -0.0408
H 0.7468 -3.4479 1.6478
H -1.9445 -0.3104 -0.2627
H -2.8228 -2.4432 -0.9578
H 0.4629 -1.0444 -1.9278
H 1.4673 1.0319 -1.3283
H -0.7568 1.2201 0.7845
H -0.9207 2.9911 -0.9653
H -0.4352 3.6840 0.5874
H 0.7639 3.4278 -0.6806
H 1.4107 0.6782 1.8309
H 0.9351 2.3363 2.2190
H 2.1712 2.0381 0.9952

Rotational constants (GHz): 1.738, 0.674, 0.568

CS[C@H](C=O)/C=C\C(F)F, C6H8F2OS:

18
CS[C@H](C=O)/C=C\C(F)F C6H8F2OS
C -1.1537 -1.9237 0.8177
S -1.3844 -0.9714 -0.6937
C 0.3084 -0.3060 -0.9050
C 1.1052 -1.5105 -1.3498
O 1.8583 -2.1190 -0.6295
C 0.8710 0.3533 0.3153
C 0.5644 1.5760 0.7485
C -0.4267 2.4736 0.0950
F 0.2126 3.5156 -0.5094
F -1.2403 3.0136 1.0412
H -0.9843 -1.2641 1.6646
H -0.3284 -2.6252 0.7136
H -2.0780 -2.4758 0.9671
H 0.2102 0.3804 -1.7468
H 0.8893 -1.8488 -2.3755
H 1.5933 -0.2384 0.8622
H 1.0395 1.9839 1.6306
H -1.0565 1.9866 -0.6459

Rotational constants (GHz): 1.776, 0.635, 0.549

CS[C@H](C=O)/C=C/C(N)=O, C6H9NO2S:

19
CS[C@H](C=O)/C=C/C(N)=O C6H9NO2S
C -1.1216 -0.3411 2.2067
S 0.5523 -0.9509 2.4645
C 1.3956 -0.1827 1.0290
C 1.4099 1.2830 1.3750
O 0.6487 2.1155 0.9418
C 0.8024 -0.6433 -0.2566
C 0.0517 0.0662 -1.1018
C -0.4669 -0.5929 -2.3334
N -1.1902 0.2300 -3.1404
O -0.2799 -1.7660 -2.5983
H -1.1456 0.7465 2.1958
H -1.5356 -0.7342 1.2821
H -1.7017 -0.7076 3.0503
H 2.4144 -0.5633 1.1289
H 2.1529 1.5426 2.1476
H 0.9821 -1.6838 -0.5055
H -0.1839 1.1037 -0.9157
H -1.2663 1.2106 -2.9535
H -1.5184 -0.1322 -4.0164

Rotational constants (GHz): 1.844, 0.630, 0.561

CS[C@H](C=O)/C=C/C=O, C6H8O2S:

17
CS[C@H](C=O)/C=C/C=O C6H8O2S
C 1.5298 1.8867 0.2782
S 0.0379 2.0128 -0.7252
C -0.9448 0.6214 -0.0534
C -1.2868 1.0660 1.3480
O -0.7177 0.6625 2.3330
C -0.2415 -0.6862 -0.1188
C -0.5114 -1.6346 -1.0222
C 0.2319 -2.9003 -1.0103
O 0.0318 -3.8080 -1.7857
H 2.1089 1.0071 0.0109
H 2.1105 2.7771 0.0508
H 1.2927 1.8748 1.3398
H -1.8430 0.6260 -0.6717
H -2.0539 1.8548 1.4054
H 0.5229 -0.8626 0.6298
H -1.2744 -1.5163 -1.7816
H 1.0071 -2.9813 -0.2270

Rotational constants (GHz): 2.192, 0.694, 0.611

CS[C@H](C=O)/C=C/O, C5H8O2S:

16
CS[C@H](C=O)/C=C/O C5H8O2S
C 1.9704 0.3107 -1.0872
S 0.3710 0.2469 -1.9124
C -0.7440 0.4389 -0.4640
C -0.5270 1.8785 -0.0691
O 0.1542 2.2200 0.8684
C -0.5228 -0.5301 0.6411
C -1.3327 -1.5709 0.8329
O -1.2245 -2.5021 1.8136
H 2.1202 -0.5702 -0.4686
H 2.7161 0.3241 -1.8782
H 2.0666 1.2131 -0.4865
H -1.7372 0.3306 -0.9018
H -0.9742 2.6180 -0.7532
H 0.3105 -0.3446 1.3077
H -2.1815 -1.7727 0.1942
H -0.4651 -2.2901 2.3631

Rotational constants (GHz): 2.252, 1.077, 0.890

CS[C@H](C=O)/C=C\O, C5H8O2S:

16
CS[C@H](C=O)/C=C\O C5H8O2S
C -1.2571 0.8811 -1.2658
S -1.9237 0.4713 0.3534
C -0.4034 -0.2091 1.1474
C 0.3703 1.0537 1.3752
O 1.2805 1.4714 0.6869
C 0.1773 -1.3748 0.4177
C 1.1639 -1.4488 -0.4901
O 1.9668 -0.4889 -0.9708
H -2.1004 1.2272 -1.8584
H -0.5130 1.6726 -1.2002
H -0.8259 -0.0043 -1.7268
H -0.7826 -0.5322 2.1181
H -0.0102 1.6634 2.2071
H -0.3290 -2.3092 0.6149
H 1.3836 -2.4109 -0.9325
H 1.8028 0.3374 -0.4759

Rotational constants (GHz): 2.335, 1.384, 1.241